# Computed reaction enthalpies from bond strengths (gas phase, 298.15 K, bond dissociation enthalpies in kcal/mol, ±0.6 kcal/mol)

OB(O)C1CCCCCC2NCNC21 + chloromethane (CCl) -> methane (C) + OB(O)C1CCCCCC2NCNC21Cl: ΔH -6.4 kcal/mol
  broken: H-C in OB(O)C1CCCCCC2NCNC21 91.9, C-Cl in chloromethane (CCl) 83.6
  formed: H-C in methane (C) 104.7, C-Cl in OB(O)C1CCCCCC2NCNC21Cl 77.2

O=C(O)C1CN(Br)CCO1 + hydrogen peroxide (OO) -> O=C(O)O + OC1CN(Br)CCO1: ΔH -72.4 kcal/mol
  broken: C-C in O=C(O)C1CN(Br)CCO1 88.2, O-O in hydrogen peroxide (OO) 50.1
  formed: C-O in O=C(O)O 111.2, C-O in OC1CN(Br)CCO1 99.5